## Isomers, computed (isolated molecules, 298.15 K)

### C10H16N6O2 (±0.8 kcal/mol)

isomer: ΔH relative to the lowest isomer listed (kcal/mol)
CO[C@H]1CN(C#N)CO[C@H]1CCCc1nn[nH]n1: 16.5
NN[C@H]1CC[C@H](C(N)=O)c2ncc(NO)cc2N1: 0.0
CC(C)(CC=O)c1nc(/C=N/O)c(N)c(NN)n1: 1.3

### C12H11FO (±0.6 kcal/mol)

O[C@@H]1C=C[C@@H](c2ccc(F)cc2)C=C1: 0.0
CC(=O)[C@@H]1[C@H]2[C@H](c3ccc(F)cc3)[C@@H]12: 25.6
CC(=O)CC1=C[C@H]1c1ccc(F)cc1: 32.2

### C6H12ClF (±0.4 kcal/mol)

CC[C@H](Cl)CCCF: 0.7
CCCC[C@H](Cl)CF: 2.6
CC(C)(C)[C@H](Cl)CF: 1.4
CC(C)[C@H](Cl)CCF: 0.0
CC(C)CC[C@H](F)Cl: 0.2

### C4H7FN2 (±0.17 kcal/mol)

F[C@H]1C[C@@H]2N[C@@H]2N1: 2.4
F[C@H]1C[C@H]2N[C@H]2N1: 0.0

### C13H17N3O2S2 (±0.9 kcal/mol)

CN(CS(C)(=O)=O)c1ccncc1CNc1cccs1: 14.3
CSc1cc[nH]c1NS(=O)(=O)c1cccc(N(C)C)c1: 0.0
CC(=O)[C@]1(N)SC[C@@H]1/C=N/[C@@H]1CCCc2scnc2O1: 11.7
CC(C)(C)c1ccc(S(N)(=O)=O)cc1Cc1csnn1: 5.2

### C5H10OSi (±0.3 kcal/mol)

C=CC[SiH2]CC=O: 0.0
C#CC[SiH2]COC: 38.9
CC#C[SiH2]CCO: 15.5
C#CCC[SiH2]OC: 6.5
C#CC[SiH2]CCO: 24.3
C=CC[SiH2]C(C)=O: 5.1